## Bonds broken and formed (computed, gas phase, 298.15 K, bond dissociation enthalpies in kJ/mol, ±2 kJ/mol)

CCC(=S)CC(N)=O + hydrogen peroxide (OO) → NC(=O)CO + CCC(O)=S
Broken: C-C in CCC(=S)CC(N)=O 336.8, O-O in hydrogen peroxide (OO) 209.5
Formed: C-O in NC(=O)CO 385.9, C-O in CCC(O)=S 433.8
ΔH = 546.3 - 819.7 = -273.4 kJ/mol